Conformers of O=C(c1cn[nH]c1)c1nnc2c(n1)[C@H]1[C@H]2NC[C@H]1/C=N/O (computed, isolated molecules, atoms numbered as in the SMILES, hydrogens last, machine-learned potential, ±0.4 kJ/mol)

| conformer | shape | relative energy (kJ/mol) |
| --- | --- | --- |
| 1 | O1-C2-C3-C4 -2°; O1-C2-C8-N9 -161°; C17-C18-C19-N20 9°; C19-N20-O21-H32 179° | 0.0 |
| 2 | O1-C2-C3-C4 3°; O1-C2-C8-N9 166°; C17-C18-C19-N20 118°; C19-N20-O21-H32 -177° | 3.1 |
| 3 | O1-C2-C3-C4 179°; O1-C2-C8-N9 155°; C17-C18-C19-N20 11°; C19-N20-O21-H32 179° | 4.0 |
| 4 | O1-C2-C3-C4 4°; O1-C2-C8-N9 157°; C17-C18-C19-N20 114°; C19-N20-O21-H32 -177° | 6.4 |
| 5 | O1-C2-C3-C4 -179°; O1-C2-C8-N9 -156°; C17-C18-C19-N20 114°; C19-N20-O21-H32 -177° | 9.1 |